Calculated geometry and vibrations (gas phase, Å, at the energy minimum):

**CCO[C@@]1([C@@H]([C@H](C(F)(F)F)[Si](C)(C)C)P(C)C)CCO1, C13H26F3O2PSi**

46
C13H26F3O2PSi
C -2.9640 -1.2010 1.5738
H -2.3257 0.5357 2.8082
C -1.2992 -0.1178 0.9363
H 3.5100 -0.1301 2.2816
H -3.9920 -0.8404 1.5924
H -0.7916 -1.2774 -1.1523
F 0.6000 -3.2725 -1.9143
H 0.7034 2.0466 -1.2163
H -0.0002 1.6384 2.8224
H 3.4773 0.1670 -2.7804
C 0.2257 -1.2433 -0.7468
F 1.8508 -2.8935 -0.2026
C -2.2362 3.2864 -0.0288
H -1.6190 3.7680 0.7275
O -2.3311 -0.9056 0.3081
H -2.9386 -2.2688 1.7825
H -1.7088 3.3290 -0.9793
H -3.1429 1.3592 -0.3963
P 1.4407 0.4906 1.2200
C 2.7367 -0.6966 1.7611
C 0.0958 -0.7121 0.7138
C 0.6158 -2.6986 -0.7029
O -1.2705 1.1809 0.4459
H 1.2477 -1.9552 -3.9158
F -0.2114 -3.4332 0.0654
H 3.3501 0.3092 -1.0279
C -2.5231 1.8542 0.3514
Si 1.1648 -0.2397 -2.0962
H 3.1942 -1.1860 0.9054
C -1.9393 -0.3576 2.3267
H -1.3073 -0.9003 3.0212
H 1.0622 -0.3160 -4.5433
H 1.6818 1.5742 3.3457
H -0.3251 -1.1624 -3.8628
C 0.7487 -1.0019 -3.7534
H 3.3979 -1.2887 -1.7901
C 0.5208 1.5086 -2.1429
H -3.1692 3.8404 -0.1224
H -0.5524 1.5171 -2.3393
C 3.0212 -0.2702 -1.8893
H 0.1591 -1.5682 1.3900
H 2.3435 -1.4591 2.4358
H 1.0166 2.0346 -2.9624
H -3.0496 1.8120 1.3091
C 0.8748 0.9959 2.8953
H 0.6574 0.1482 3.5460

Frequencies (harmonic, cm-1): 30, 40, 42, 47, 61, 66, 75, 103, 106, 124, 142, 154, 158, 168, 182, 185, 195, 197, 219, 226, 230, 236, 245, 253, 258, 264, 275, 286, 303, 306, 343, 353, 366, 459, 516, 541, 589, 619, 631, 674, 684, 692, 697, 702, 710, 723, 750, 772, 779, 792, 816, 821, 830, 860, 869, 870, 875, 877, 897, 922, 949, 966, 974, 1002, 1008, 1037, 1070, 1091, 1093, 1139, 1146, 1171, 1190, 1191, 1209, 1218, 1241, 1257, 1278, 1284, 1285, 1290, 1298, 1307, 1312, 1332, 1340, 1351, 1391, 1402, 1429, 1452, 1461, 1462, 1466, 1468, 1470, 1475, 1477, 1481, 1487, 1493, 1494, 1509, 1536, 1538, 3022, 3025, 3026, 3027, 3029, 3029, 3033, 3044, 3049, 3056, 3081, 3101, 3104, 3105, 3106, 3107, 3110, 3111, 3128, 3130, 3134, 3138, 3138, 3148, 3150, 3167
Zero-point energy: 237.3 kcal/mol
Entropy at 298.15 K (vibrations below 60 cm^-1 counted as 60): 712.8 J/(mol K)
Rotational constants (GHz): 0.349, 0.242, 0.230

**CCO[C@@]1([C@H]([C@@H](C(F)(F)F)[Si](C)(C)C)P(C)C)CCO1, C13H26F3O2PSi**

46
C13H26F3O2PSi
H 1.3534 4.3112 1.7509
H -0.1479 -1.0731 1.5544
C 0.0706 1.5390 -2.3260
H -1.8612 -0.0134 -4.0082
Si 1.7475 -1.6908 0.1654
H 1.5591 -2.8952 -1.9808
H 0.2661 1.6768 -3.3907
P -0.3777 -0.2306 -2.1107
C -0.1331 -1.4137 0.5129
F -2.0907 -2.6281 1.1068
F -1.0589 -3.2427 -0.6756
C -2.0145 -0.1989 -2.9453
H -2.4961 -0.3094 1.8693
H 2.4666 -0.0269 -1.5416
H 0.9795 1.7713 -1.7779
H -0.8323 3.3058 1.0638
H -2.6592 0.5770 -2.5333
C 2.6139 -0.1662 -0.4721
H 2.1382 2.7439 1.5355
H -1.9624 -0.8401 -0.4638
C 2.0252 -3.1034 -1.0184
H -3.9981 0.9669 0.3673
C -1.2141 0.8643 0.4622
O -2.1367 1.7431 -0.2205
H 2.0367 -2.9724 2.2855
H 1.4583 3.5894 0.1394
C -0.0080 2.6897 1.4255
C 2.4905 -2.0904 1.8353
H -0.1558 2.4938 2.4907
C 1.3177 3.3745 1.1969
H 3.6840 -0.3017 -0.2971
H -2.4951 -1.1713 -2.8404
C -2.2014 0.7110 1.6455
H -0.7238 2.2125 -2.0135
H 3.0981 -3.2300 -1.1788
H -3.5110 2.4699 1.1941
H 2.2927 0.7348 0.0464
H -1.8840 1.2128 2.5544
H 3.5617 -2.2748 1.7372
C -0.8640 -2.7306 0.5486
C -0.9655 -0.4100 -0.3320
H 1.6287 -4.0438 -0.6380
C -3.1591 1.5268 0.7787
H 2.3631 -1.2532 2.5247
O 0.0140 1.4584 0.7066
F -0.2146 -3.6619 1.2665

Frequencies (harmonic, cm-1): 31, 41, 48, 66, 69, 78, 83, 97, 106, 128, 141, 152, 158, 160, 167, 178, 186, 189, 212, 220, 222, 232, 236, 240, 249, 264, 271, 295, 302, 320, 337, 354, 371, 474, 517, 540, 588, 626, 631, 663, 670, 691, 699, 703, 709, 722, 745, 761, 774, 788, 813, 828, 838, 862, 865, 873, 876, 886, 900, 925, 957, 976, 983, 995, 1002, 1037, 1086, 1088, 1089, 1134, 1152, 1173, 1183, 1190, 1210, 1218, 1253, 1270, 1280, 1287, 1291, 1294, 1298, 1310, 1315, 1323, 1327, 1349, 1379, 1404, 1430, 1455, 1463, 1464, 1467, 1468, 1473, 1477, 1478, 1483, 1494, 1494, 1496, 1509, 1529, 1539, 3022, 3025, 3026, 3030, 3031, 3032, 3040, 3040, 3048, 3054, 3080, 3102, 3104, 3108, 3112, 3114, 3121, 3125, 3125, 3128, 3128, 3133, 3135, 3148, 3161, 3168
Zero-point energy: 237.4 kcal/mol
Entropy at 298.15 K (vibrations below 60 cm^-1 counted as 60): 712.5 J/(mol K)
Rotational constants (GHz): 0.349, 0.247, 0.224

**CC(C)(C)C[C@@H](C=O)[N+](=O)[O-], C7H13NO3**

24
C7H13NO3
C 0.7536 0.1127 0.3781
C -0.1594 2.3521 -0.0491
C -1.7563 0.4742 0.2749
O -0.9781 -2.8991 0.4821
O -0.2612 -1.8329 2.2323
H -2.0240 -0.5555 0.0380
H 0.7616 0.3362 1.4466
H -1.1279 1.2484 -2.3003
C -0.3976 0.8643 -0.3058
N -0.2511 -2.0907 1.0383
H -0.9480 2.9476 -0.5096
H 2.1113 -2.7456 1.4298
O 3.1633 -1.5740 0.1696
H -0.1548 2.5666 1.0204
H 1.7006 0.4659 -0.0355
C -0.3902 0.6114 -1.8120
H 0.7962 2.6743 -0.4650
C 2.1355 -1.9643 0.6525
H 0.5866 0.8351 -2.2438
H -1.7706 0.5919 1.3590
H -0.6456 -0.4209 -2.0539
H -2.5333 1.1138 -0.1448
H 0.6022 -1.7109 -0.8139
C 0.7872 -1.4006 0.2119

Frequencies (harmonic, cm-1): 9, 36, 60, 95, 156, 181, 221, 247, 272, 293, 301, 335, 355, 393, 412, 448, 532, 564, 712, 737, 759, 869, 884, 949, 952, 964, 970, 973, 1028, 1070, 1080, 1113, 1207, 1234, 1277, 1295, 1298, 1350, 1383, 1402, 1406, 1409, 1424, 1436, 1476, 1488, 1494, 1497, 1516, 1520, 1530, 1613, 1791, 2967, 3026, 3028, 3034, 3046, 3096, 3102, 3105, 3106, 3107, 3112, 3116, 3124
Zero-point energy: 125.8 kcal/mol
Entropy at 298.15 K (vibrations below 60 cm^-1 counted as 60): 460.4 J/(mol K)
Rotational constants (GHz): 1.374, 0.854, 0.659

**COc1c[nH]c(F)n1, C4H5FN2O**

13
C4H5FN2O
C -0.8696 0.7929 1.0502
N -0.8654 -0.3059 1.9113
N 0.3013 -0.9217 0.1282
C -0.1453 0.3714 -0.0277
H 1.0359 1.1623 -2.9094
C -0.1585 -1.2590 1.2916
H -1.3645 1.7148 1.2811
H 0.4165 -0.4524 -2.4747
H -1.2955 -0.3793 2.8137
C 0.9150 0.4425 -2.1074
H 1.8851 0.1639 -1.7001
O 0.1215 1.0990 -1.1247
F 0.0234 -2.4284 1.8680

Frequencies (harmonic, cm-1): 49, 175, 217, 251, 332, 430, 456, 542, 618, 621, 690, 715, 766, 989, 1045, 1091, 1102, 1186, 1214, 1262, 1331, 1394, 1482, 1497, 1513, 1552, 1620, 1647, 3050, 3126, 3166, 3308, 3691
Zero-point energy: 60.2 kcal/mol
Entropy at 298.15 K (vibrations below 60 cm^-1 counted as 60): 353.2 J/(mol K)
Rotational constants (GHz): 4.919, 1.492, 1.153

**O=C(/C=C/c1ccncc1)OCO, C9H9NO3**

22
C9H9NO3
N -2.9944 0.0841 -3.3593
C -1.0392 0.7356 -2.1182
H 3.9407 1.3411 2.9630
H 2.4780 0.7135 3.7968
O 3.7844 -0.6551 2.9907
H -0.7845 -1.1556 0.7661
O 2.4346 0.8030 1.7495
C -1.8977 0.8345 -3.2015
H 1.0161 1.1064 -0.2456
H -1.6986 1.5519 -3.9868
C -0.4779 -0.3831 0.0697
C -3.2528 -0.8064 -2.4012
C -1.3146 -0.1978 -1.1160
C 0.6233 0.3140 0.3741
H -4.1411 -1.4090 -2.5378
C 1.3586 0.0131 1.6162
O 1.0515 -0.8346 2.4258
H -0.1722 1.3782 -2.0668
C 3.1714 0.5790 2.9675
H 3.0875 -1.3054 3.1254
H -2.7185 -1.7239 -0.5345
C -2.4546 -0.9833 -1.2770

Frequencies (harmonic, cm-1): 19, 49, 77, 90, 148, 164, 226, 270, 276, 332, 381, 472, 513, 531, 565, 610, 677, 717, 756, 767, 829, 855, 876, 897, 943, 980, 1005, 1006, 1012, 1015, 1077, 1091, 1107, 1137, 1204, 1229, 1244, 1264, 1310, 1330, 1346, 1371, 1422, 1445, 1462, 1521, 1532, 1602, 1643, 1697, 1759, 3074, 3167, 3176, 3178, 3179, 3196, 3203, 3214, 3797
Zero-point energy: 107.3 kcal/mol
Entropy at 298.15 K (vibrations below 60 cm^-1 counted as 60): 451.7 J/(mol K)
Rotational constants (GHz): 3.266, 0.277, 0.260